Bonds broken and formed, computed (gas phase, 298.15 K, bond dissociation enthalpies in kJ/mol, from a machine-learned potential, ±3 kJ/mol)

CC(=O)Nc1c[nH]c(C(F)(F)F)n1 + CCl (chloromethane) -> C (methane) + O=C(CCl)Nc1c[nH]c(C(F)(F)F)n1: ΔH -8.9 kJ/mol
  broken: H-C in CC(=O)Nc1c[nH]c(C(F)(F)F)n1 409.6, C-Cl in CCl (chloromethane) 349.7
  formed: H-C in C (methane) 438.0, C-Cl in O=C(CCl)Nc1c[nH]c(C(F)(F)F)n1 330.2

CCC(C)(C)C + ClCl (chlorine) -> Cl (hydrogen chloride) + CC(C)(C)CCCl: ΔH -119.8 kJ/mol
  broken: H-C in CCC(C)(C)C 421.5, Cl-Cl in ClCl (chlorine) 242.0
  formed: H-Cl in Cl (hydrogen chloride) 431.1, C-Cl in CC(C)(C)CCCl 352.2

O=C(OCc1ccccc1)C(O)c1ccccc1 + Cl (hydrogen chloride) -> OC(Cl)c1ccccc1 + O=COCc1ccccc1: ΔH 51.4 kJ/mol
  broken: C-C in O=C(OCc1ccccc1)C(O)c1ccccc1 331.0, Cl-H in Cl (hydrogen chloride) 431.1
  formed: C-Cl in OC(Cl)c1ccccc1 297.5, C-H in O=COCc1ccccc1 413.2

CC(=O)Oc1ccc2ccc(C(C)C)nc2c1 + Cl (hydrogen chloride) -> CC(C)c1ccc2ccc(Cl)cc2n1 + CC(=O)O (acetic acid): ΔH -12.5 kJ/mol
  broken: C-O in CC(=O)Oc1ccc2ccc(C(C)C)nc2c1 418.8, Cl-H in Cl (hydrogen chloride) 431.1
  formed: C-Cl in CC(C)c1ccc2ccc(Cl)cc2n1 405.1, O-H in CC(=O)O (acetic acid) 457.3